Reaction enthalpies from bond strengths, calculated (gas phase, 298.15 K, bond dissociation enthalpies in kJ/mol, ±1.8 kJ/mol)

CC(Cl)[N+](=O)[O-] + Br -> CC(Br)[N+](=O)[O-] + Cl; broken C-Cl in CC(Cl)[N+](=O)[O-] 317, Br-H in Br 365; formed C-Br in CC(Br)[N+](=O)[O-] 257, Cl-H in Cl 431; ΔH 682 - 688 = -6 kJ/mol